**Electron affinities of radicals (calculated, isolated molecules, 298.15 K, from a machine-learned potential, ±0.02 eV)**

{"radical": "[NH]C(=S)Cc1ccncc1", "anion": "[NH-]C(=S)Cc1ccncc1", "electron_affinity_ev": 3.137}
{"radical": "C=CCNS(=O)(=O)[CH]C(=O)O", "anion": "C=CCNS(=O)(=O)[CH-]C(=O)O", "electron_affinity_ev": 3.246}
{"radical": "C=CC[N]S(=O)(=O)CC(=O)O", "anion": "C=CC[N-]S(=O)(=O)CC(=O)O", "electron_affinity_ev": 3.369}
{"radical": "C=CCNS(=O)(=O)CC([O])=O", "anion": "C=CCNS(=O)(=O)CC(=O)[O-]", "electron_affinity_ev": 4.414}